Bond lengths and angles (calculated, isolated molecules, atoms numbered as in the SMILES, hydrogens last):

C=C/C=C(\C(=O)[SiH3])N(C)C:

bond: length (Å)
C1=C2: 1.340
C2-C3: 1.450
C3=C4: 1.352
C4-C5: 1.496
C5=O6: 1.218
C5-Si7: 1.930
C4-N8: 1.409
N8-C9: 1.461
N8-C10: 1.449

angle: value (degrees)
C1-C2-C3: 121.8
C2-C3-C4: 126.0
C3-C4-C5: 123.0
C3-C4-N8: 124.8
C5-C4-N8: 111.2
C4-C5-O6: 124.0
C4-C5-Si7: 114.8
O6-C5-Si7: 121.1
C4-N8-C9: 113.0
C4-N8-C10: 116.6
C9-N8-C10: 111.3

O=C[C@@H](/C=C/CC(=O)O)C1CCC1:

bond: length (Å)
O1=C2: 1.206
C2-C3: 1.515
C3-C4: 1.503
C4=C5: 1.332
C5-C6: 1.494
C6-C7: 1.507
C7=O8: 1.202
C7-O9: 1.349
C3-C10: 1.515
C10-C11: 1.545
C11-C12: 1.545
C12-C13: 1.545
C13-C10: 1.544

angle: value (degrees)
O1-C2-C3: 124.5
C2-C3-C4: 108.4
C2-C3-C10: 112.2
C4-C3-C10: 111.9
C3-C4-C5: 124.4
C4-C5-C6: 123.5
C5-C6-C7: 112.2
C6-C7-O8: 125.9
C6-C7-O9: 111.3
O8-C7-O9: 122.8
C3-C10-C11: 117.9
C3-C10-C13: 118.7
C11-C10-C13: 88.4
C10-C11-C12: 88.2

C=C[C@@H](N/C=C/CCl)C(C)C:

bond: length (Å)
C1=C2: 1.330
C2-C3: 1.509
C3-N4: 1.445
N4-C5: 1.376
C5=C6: 1.342
C6-C7: 1.478
C7-Cl8: 1.816
C3-C9: 1.540
C9-C10: 1.523
C9-C11: 1.525

angle: value (degrees)
C1-C2-C3: 125.8
C2-C3-N4: 114.6
C2-C3-C9: 110.8
N4-C3-C9: 110.4
C3-N4-C5: 122.2
N4-C5-C6: 127.5
C5-C6-C7: 120.7
C6-C7-Cl8: 111.8
C3-C9-C10: 111.2
C3-C9-C11: 112.3
C10-C9-C11: 111.0